Vibrations, calculated (gas phase, harmonic)

COC(=O)CC(O)(O)c1ccc(Cl)cc1, C10H11ClO4

Harmonic vibrations (cm^-1): 28, 46, 53, 69, 132, 156, 177, 191, 207, 261, 300, 318, 328, 355, 371, 410, 418, 486, 503, 511, 564, 633, 640, 666, 686, 740, 758, 821, 848, 851, 912, 936, 971, 981, 994, 1036, 1041, 1100, 1109, 1119, 1128, 1185, 1193, 1217, 1237, 1241, 1272, 1312, 1325, 1361, 1389, 1426, 1459, 1476, 1484, 1497, 1507, 1531, 1622, 1646, 1767, 3071, 3080, 3149, 3156, 3188, 3196, 3207, 3214, 3223, 3659, 3817
Zero-point energy: 526 kJ/mol
Entropy at 298.15 K (vibrations below 60 cm^-1 counted as 60): 505.5 J/(mol K)
Rotational constants (GHz): 1.661, 0.207, 0.199

NN[C@]12CCCC[C@H]1CNO2, C7H15N3O

Harmonic vibrations (cm^-1): 102, 157, 186, 197, 223, 279, 304, 338, 371, 386, 461, 490, 560, 594, 645, 670, 751, 778, 825, 845, 875, 889, 917, 950, 962, 994, 1009, 1038, 1048, 1079, 1096, 1114, 1127, 1164, 1191, 1209, 1213, 1273, 1285, 1294, 1303, 1314, 1318, 1356, 1367, 1370, 1388, 1395, 1407, 1483, 1486, 1497, 1498, 1507, 1514, 1522, 1662, 3034, 3039, 3045, 3056, 3062, 3070, 3077, 3085, 3087, 3104, 3118, 3422, 3460, 3476, 3588
Zero-point energy: 616 kJ/mol
Entropy at 298.15 K (vibrations below 60 cm^-1 counted as 60): 398.2 J/(mol K)
Rotational constants (GHz): 1.720, 1.021, 0.911

NN[C@]12CCCC[C@@H]1CNO2, C7H15N3O

Harmonic vibrations (cm^-1): 78, 103, 162, 214, 234, 307, 320, 341, 368, 402, 449, 487, 525, 577, 622, 675, 767, 811, 829, 838, 857, 888, 929, 945, 960, 970, 994, 999, 1040, 1075, 1087, 1101, 1136, 1156, 1179, 1192, 1229, 1253, 1275, 1292, 1306, 1312, 1324, 1356, 1370, 1374, 1387, 1394, 1417, 1435, 1485, 1491, 1496, 1506, 1518, 1545, 1674, 3018, 3021, 3045, 3048, 3050, 3055, 3080, 3092, 3096, 3105, 3108, 3447, 3484, 3543, 3572
Zero-point energy: 615 kJ/mol
Entropy at 298.15 K (vibrations below 60 cm^-1 counted as 60): 403.7 J/(mol K)
Rotational constants (GHz): 1.541, 1.139, 0.850

CC[C@H]1CCC=C[C@H]1c1ccc([N+](=O)[O-])cc1, C14H17NO2

Harmonic vibrations (cm^-1): 36, 46, 55, 79, 95, 128, 155, 183, 217, 231, 256, 303, 321, 352, 370, 424, 438, 454, 479, 520, 537, 591, 635, 650, 715, 729, 741, 772, 774, 802, 855, 861, 872, 884, 899, 946, 971, 974, 987, 998, 1001, 1026, 1035, 1061, 1076, 1092, 1122, 1134, 1145, 1150, 1168, 1200, 1216, 1237, 1261, 1280, 1300, 1319, 1331, 1342, 1345, 1362, 1380, 1386, 1395, 1408, 1418, 1427, 1448, 1483, 1490, 1502, 1508, 1516, 1531, 1582, 1645, 1653, 1702, 2995, 3017, 3021, 3022, 3038, 3039, 3062, 3063, 3092, 3112, 3120, 3149, 3171, 3184, 3199, 3233, 3233
Zero-point energy: 752 kJ/mol
Entropy at 298.15 K (vibrations below 60 cm^-1 counted as 60): 519.8 J/(mol K)
Rotational constants (GHz): 0.879, 0.254, 0.226